Conformers of N/C=C\C=N/c1ccc(Cl)cc1 (calculated, gas phase, atoms numbered as in the SMILES, hydrogens last, ±0.1 kcal/mol)

{"conformer": "1", "shape": "H13-N1-C2-C3 16°; C2-C3-C4-N5 177°; C4-N5-C6-C7 120°", "energy_above_the_lowest_kcal_per_mol": 0.00}
{"conformer": "2", "shape": "H13-N1-C2-C3 18°; C2-C3-C4-N5 180°; C4-N5-C6-C7 87°", "energy_above_the_lowest_kcal_per_mol": 0.11}